## Calculated electron affinities of radicals (gas phase, 298.15 K, machine-learned potential, ±0.019 eV)

radical	anion	electron affinity (eV)
CSC1[N]C1C	CSC1[N-]C1C	1.538
CSC1[N]C1CO	CSC1[N-]C1CO	1.906
CSC1NC1C[O]	CSC1NC1C[O-]	2.503